**Computed enthalpies of isomers (isolated molecules, 298.15 K)**

C7H14BrN3O (±0.2 kcal/mol)

isomer: enthalpy above the lowest of these (kcal/mol)
- CCC(=O)N[C@H]1NC[C@@](C)(Br)N1: 1.4
- CCC(=O)N[C@H]1NC[C@](C)(Br)N1: 0.0

C14H20FN (±0.7 kcal/mol)

- Fc1ccc(CCC[C@H]2CCCCN2)cc1: 0.0
- CN(C)[C@@H]1CC[C@@H](c2ccc(F)cc2)CC1: 5.7